Reaction thermochemistry (calculated, isolated molecules, 298.15 K, ±0.5 kcal/mol):

reaction: type | reaction enthalpy (kcal/mol) | ΔG (kcal/mol)
piperidine, C1CCNCC1 + chlorine, ClCl = ClC1CCCNC1 + hydrogen chloride, Cl: chlorination of a saturated carbon | -32.3 | -31.8
piperidine, C1CCNCC1 + chlorine, ClCl = ClC1CCCCN1 + hydrogen chloride, Cl: chlorination of a saturated carbon | -37.1 | -36.6